Effects of one substituent, computed (gas phase, 298.15 K, ±0.02 eV)

Addition of hydrogen cyanide to the carbonyl group with C#N

substituent	molecule	product	reaction enthalpy (eV)
carbamoyl	NC(=O)CC(=O)C[N+](=O)[O-]	N#CC(O)(CC(N)=O)C[N+](=O)[O-]	-0.595
vinyl	C=CCC(=O)C[N+](=O)[O-]	C=CCC(O)(C#N)C[N+](=O)[O-]	-0.575
chloro	O=C(CCl)C[N+](=O)[O-]	N#CC(O)(CCl)C[N+](=O)[O-]	-0.569
methoxy	COCC(=O)C[N+](=O)[O-]	COCC(O)(C#N)C[N+](=O)[O-]	-0.562
cyano	N#CCC(=O)C[N+](=O)[O-]	N#CCC(O)(C#N)C[N+](=O)[O-]	-0.555

Bond dissociation enthalpy

substituent	molecule	product	bond dissociation enthalpy (eV)
acetyl	CC(=O)CC(=S)OCO	CC(=O)C[C]=S + [O]CO	4.082
H	CC(=S)OCO	C[C]=S + [O]CO	4.101
propargyl	C#CCCC(=S)OCO	C#CCC[C]=S + [O]CO	4.106
ethynyl	C#CCC(=S)OCO	C#CC[C]=S + [O]CO	4.126
cyano	N#CCC(=S)OCO	N#CC[C]=S + [O]CO	4.135

substituent	molecule	product	bond dissociation enthalpy (eV)
methyl	CCc1cccc(-c2ccccc2)c1	CCc1c[c]cc(-c2ccccc2)c1 + [H]	4.876
carboxymethyl	O=C(O)CCc1cccc(-c2ccccc2)c1	O=C(O)CCc1c[c]cc(-c2ccccc2)c1 + [H]	4.878
cyanomethyl	N#CCCc1cccc(-c2ccccc2)c1	N#CCCc1c[c]cc(-c2ccccc2)c1 + [H]	4.885
fluoromethyl	FCCc1cccc(-c2ccccc2)c1	FCCc1c[c]cc(-c2ccccc2)c1 + [H]	4.886
chloro	ClCc1cccc(-c2ccccc2)c1	ClCc1c[c]cc(-c2ccccc2)c1 + [H]	4.893